# Acidities (calculated, gas phase, 298.15 K, machine-learned potential, ±0.5 kcal/mol)

## NC(=O)C1CCCc2nnoc2OC1

ion formed                 atom  deprotonation enthalpy (kcal/mol)
[NH-]C(=O)C1CCCc2nnoc2OC1  N     344.4

## CC(C)OC(=O)CO

ion formed         atom  deprotonation enthalpy (kcal/mol)
CC(C)OC(=O)C[O-]   O     369.3
CC(C)OC(=O)[CH-]O  C     370.6

## COCc1nc[nH]n1

ion formed     atom  deprotonation enthalpy (kcal/mol)
COCc1nc[n-]n1  N     339.8

## O=C(NC1CNC2CCCC2C1)c1ccccc1

ion formed                      atom  deprotonation enthalpy (kcal/mol)
O=C([N-]C1CNC2CCCC2C1)c1ccccc1  N     350.3
O=C(NC1C[N-]C2CCCC2C1)c1ccccc1  N     373.9

## Cc1ccc2ccc(COc3cc(S(C)(=O)=O)n[nH]3)cc2n1

ion formed                                      atom  deprotonation enthalpy (kcal/mol)
Cc1ccc2ccc(COc3cc(S(C)(=O)=O)n[n-]3)cc2n1       N     329.2
[CH2-]S(=O)(=O)c1cc(OCc2ccc3ccc(C)nc3c2)[nH]n1  C     367.5

## O=[N+]([O-])CS(=O)(=O)NCF

ion formed                     atom  deprotonation enthalpy (kcal/mol)
O=[N+]([O-])CS(=O)(=O)[N-]CF   N     325.8
O=[N+]([O-])[CH-]S(=O)(=O)NCF  C     327.2

## N#CNCC(=O)O

ion formed       atom  deprotonation enthalpy (kcal/mol)
N#CNCC(=O)[O-]   O     324.2
N#C[N-]CC(=O)O   N     328.7
N#CN[CH-]C(=O)O  C     351.7

## NCOC(=O)C(O)F

ion formed        atom  deprotonation enthalpy (kcal/mol)
NCOC(=O)C([O-])F  O     345.5
NCOC(=O)[C-](O)F  C     375.6

## O=C(NC(O)Cc1ccccc1)c1ccccc1

ion formed                      atom  deprotonation enthalpy (kcal/mol)
O=C([N-]C(O)Cc1ccccc1)c1ccccc1  N     343.4
O=C(NC([O-])Cc1ccccc1)c1ccccc1  O     355.6

## CNC(=O)C[SiH3]

ion formed          atom  deprotonation enthalpy (kcal/mol)
C[N-]C(=O)C[SiH3]   N     354.6
CNC(=O)[CH-][SiH3]  C     361.5

## CC(=O)Nc1coc(C=O)n1

ion formed                atom  deprotonation enthalpy (kcal/mol)
CC(=O)[N-]c1coc(C=O)n1    N     338.9
[CH2-]C(=O)Nc1coc(C=O)n1  C     360.1